Isomers of C5H7N3O2, computed (gas phase, 298.15 K, ±0.2 kcal/mol)

isomer,ΔH relative to the lowest isomer listed (kcal/mol)
N#CCCC(=O)O/N=C/N,3.2
N#CCCC(=O)O/N=C\N,0.0